# Bonds broken and formed, computed (isolated molecules, 298.15 K, bond dissociation enthalpies in kcal/mol, from a machine-learned potential, ±0.5 kcal/mol)

CCCCCCC(=O)OC + hydrogen bromide, Br → CCCCCCBr + methyl formate, COC=O: ΔH 10.2 kcal/mol
  broken: C-C in CCCCCCC(=O)OC 93.8, Br-H in hydrogen bromide, Br 87.2
  formed: C-Br in CCCCCCBr 71.4, C-H in methyl formate, COC=O 99.4